## Bond lengths and angles, calculated (gas phase, atoms numbered as in the SMILES, hydrogens last)

### C[C@H](CC(=O)O)OC(=O)CC(=O)O

bond: length (Å)
- C1-C2: 1.511
- C2-C3: 1.510
- C3-C4: 1.505
- C4=O5: 1.202
- C4-O6: 1.345
- C2-O7: 1.452
- O7-C8: 1.327
- C8=O9: 1.213
- C8-C10: 1.503
- C10-C11: 1.524
- C11=O12: 1.199
- C11-O13: 1.332

angle: value (degrees)
- C1-C2-C3: 113.1
- C1-C2-O7: 109.4
- C3-C2-O7: 105.1
- C2-C3-C4: 112.0
- C3-C4-O5: 125.5
- C3-C4-O6: 111.4
- O5-C4-O6: 123.1
- C2-O7-C8: 116.5
- O7-C8-O9: 123.9
- O7-C8-C10: 111.4
- O9-C8-C10: 124.7
- C8-C10-C11: 117.2
- C10-C11-O12: 120.5
- C10-C11-O13: 117.2

### C[C@H](CC(=O)O)OC(=O)C[C@H]1CO1

bond: length (Å)
- C1-C2: 1.513
- C2-C3: 1.511
- C3-C4: 1.505
- C4=O5: 1.202
- C4-O6: 1.348
- C2-O7: 1.445
- O7-C8: 1.344
- C8=O9: 1.204
- C8-C10: 1.505
- C10-C11: 1.499
- C11-C12: 1.458
- C12-O13: 1.433
- O13-C11: 1.428

angle: value (degrees)
- C1-C2-C3: 112.6
- C1-C2-O7: 109.8
- C3-C2-O7: 105.1
- C2-C3-C4: 112.1
- C3-C4-O5: 125.6
- C3-C4-O6: 111.5
- O5-C4-O6: 122.9
- C2-O7-C8: 115.9
- O7-C8-O9: 124.1
- O7-C8-C10: 110.8
- O9-C8-C10: 125.1
- C8-C10-C11: 111.7
- C10-C11-C12: 120.9
- C10-C11-O13: 115.1

### C[C@H](CC(=O)O)OC(=O)C[C@@H]1CO1

bond: length (Å)
- C1-C2: 1.512
- C2-C3: 1.511
- C3-C4: 1.505
- C4=O5: 1.202
- C4-O6: 1.348
- C2-O7: 1.444
- O7-C8: 1.344
- C8=O9: 1.204
- C8-C10: 1.505
- C10-C11: 1.499
- C11-C12: 1.457
- C12-O13: 1.434
- O13-C11: 1.428

angle: value (degrees)
- C1-C2-C3: 112.6
- C1-C2-O7: 109.9
- C3-C2-O7: 105.2
- C2-C3-C4: 112.3
- C3-C4-O5: 125.8
- C3-C4-O6: 111.3
- O5-C4-O6: 122.8
- C2-O7-C8: 115.9
- O7-C8-O9: 124.1
- O7-C8-C10: 110.7
- O9-C8-C10: 125.1
- C8-C10-C11: 111.8
- C10-C11-C12: 120.9
- C10-C11-O13: 115.0

### C[C@H](CC(=O)O)OC(=O)CN(C)C

bond: length (Å)
- C1-C2: 1.510
- C2-C3: 1.519
- C3-C4: 1.502
- C4=O5: 1.203
- C4-O6: 1.348
- C2-O7: 1.446
- O7-C8: 1.345
- C8=O9: 1.205
- C8-C10: 1.522
- C10-N11: 1.437
- N11-C12: 1.453
- N11-C13: 1.452

angle: value (degrees)
- C1-C2-C3: 113.4
- C1-C2-O7: 106.0
- C3-C2-O7: 108.5
- C2-C3-C4: 112.5
- C3-C4-O5: 126.0
- C3-C4-O6: 111.3
- O5-C4-O6: 122.6
- C2-O7-C8: 116.5
- O7-C8-O9: 124.0
- O7-C8-C10: 110.0
- O9-C8-C10: 126.0
- C8-C10-N11: 116.9
- C10-N11-C12: 114.0
- C10-N11-C13: 113.4

### C[C@H](CC(C)(C)C)OC(=O)CC(N)=O

bond: length (Å)
- C1-C2: 1.513
- C2-C3: 1.518
- C3-C4: 1.536
- C4-C5: 1.528
- C4-C6: 1.528
- C4-C7: 1.527
- C2-O8: 1.456
- O8-C9: 1.331
- C9=O10: 1.211
- C9-C11: 1.507
- C11-C12: 1.523
- C12-N13: 1.350
- C12=O14: 1.216

angle: value (degrees)
- C1-C2-C3: 113.1
- C1-C2-O8: 108.2
- C3-C2-O8: 106.3
- C2-C3-C4: 116.7
- C3-C4-C5: 111.9
- C3-C4-C6: 110.0
- C3-C4-C7: 107.8
- C5-C4-C6: 109.3
- C5-C4-C7: 109.0
- C6-C4-C7: 108.9
- C2-O8-C9: 117.0
- O8-C9-O10: 124.0
- O8-C9-C11: 110.5
- O10-C9-C11: 125.4